Bonds broken and formed (computed, isolated molecules, 298.15 K, bond dissociation enthalpies in kJ/mol, ±2 kJ/mol)

CN(C)CCCCCC(F)(F)F + chloromethane (CCl) → CCCCC(F)(F)F + CN(C)CCCl
Broken: C-C in CN(C)CCCCCC(F)(F)F 371.6, C-Cl in chloromethane (CCl) 349.7
Formed: C-C in CCCCC(F)(F)F 376.0, C-Cl in CN(C)CCCl 351.2
ΔH = 721.3 - 727.2 = -5.9 kJ/mol

Brc1ccc(C2CC2)nn1 + chlorine (ClCl) → hydrogen chloride (Cl) + ClC1(c2ccc(Br)nn2)CC1
Broken: H-C in Brc1ccc(C2CC2)nn1 424.7, Cl-Cl in chlorine (ClCl) 242.0
Formed: H-Cl in hydrogen chloride (Cl) 431.1, C-Cl in ClC1(c2ccc(Br)nn2)CC1 352.0
ΔH = 666.7 - 783.1 = -116.4 kJ/mol